Computed positions (Å) and forces (eV/Å, ±0.009), distorted molecules. Atoms in the order of the SMILES, hydrogens last

## C=CO[C@@H](/C=C\c1ccc(Cl)cc1)B(O)O

Energy above the relaxed shape: 0.523 eV

C1: at (-0.395, -2.526, 1.243); force (0.020, -0.024, 0.013)
C2: at (-1.706, -2.475, 1.012); force (-0.006, 0.068, -0.031)
O3: at (-2.414, -1.476, 0.419); force (0.095, -0.064, 0.011)
C4: at (-1.671, -0.330, -0.041); force (0.080, 0.038, -0.006)
C5: at (-0.936, -0.676, -1.300); force (-0.014, -0.030, -0.005)
C6: at (0.332, -0.385, -1.616); force (-0.001, 0.017, 0.003)
C7: at (1.302, 0.350, -0.791); force (0.005, -0.017, -0.014)
C8: at (2.626, -0.103, -0.745); force (-0.025, -0.015, -0.014)
C9: at (3.577, 0.531, 0.039); force (0.039, 0.022, 0.026)
C10: at (3.206, 1.647, 0.779); force (-0.022, -0.010, -0.010)
Cl11: at (4.388, 2.450, 1.757); force (0.003, 0.003, 0.005)
C12: at (1.909, 2.136, 0.733); force (0.029, -0.004, 0.000)
C13: at (0.963, 1.489, -0.055); force (-0.004, 0.006, 0.002)
B14: at (-2.759, 0.812, -0.264); force (-1.153, -1.099, 0.383)
O15: at (-4.093, 0.442, -0.075); force (2.336, 9.581, -2.929)
O16: at (-2.335, 2.055, -0.612); force (-0.536, -0.255, 0.098)
H17: at (0.299, -1.755, 0.947); force (0.001, 0.003, -0.004)
H18: at (-0.006, -3.395, 1.748); force (0.002, 0.004, -0.001)
H19: at (-2.370, -3.274, 1.308); force (-0.010, -0.009, 0.002)
H20: at (-0.972, -0.021, 0.742); force (0.023, -0.006, 0.006)
H21: at (-1.519, -1.258, -2.006); force (0.015, 0.012, 0.015)
H22: at (0.713, -0.771, -2.555); force (0.005, 0.000, -0.005)
H23: at (2.908, -0.972, -1.325); force (0.001, 0.002, 0.002)
H24: at (4.595, 0.172, 0.079); force (-0.023, 0.008, -0.001)
H25: at (1.648, 3.020, 1.296); force (-0.003, -0.001, -0.002)
H26: at (-0.034, 1.899, -0.128); force (0.007, -0.004, 0.003)
H27: at (-4.202, -0.362, 0.167); force (-0.852, -8.311, 2.479)
H28: at (-3.068, 2.666, -0.720); force (-0.011, 0.081, -0.022)

## COP(=O)(OC)OCCCCC(F)(F)F

Energy above the relaxed shape: 2.417 eV

C1: at (2.454, 0.669, 1.766); force (0.451, -0.668, 3.848)
O2: at (1.276, 0.350, 2.603); force (0.003, 0.745, -1.817)
P3: at (0.050, -0.248, 1.773); force (3.061, -7.803, 0.681)
O4: at (0.466, -1.612, 1.069); force (-1.877, 4.723, 2.255)
O5: at (-0.974, -0.457, 2.982); force (1.421, -1.311, -2.892)
C6: at (-1.394, 0.648, 3.673); force (-1.248, 1.516, -0.460)
O7: at (-0.450, 0.798, 0.833); force (-0.838, 3.244, -1.876)
C8: at (-1.324, 0.576, -0.345); force (1.238, -3.603, 0.928)
C9: at (-0.675, 1.045, -1.648); force (3.853, -0.794, 5.711)
C10: at (0.629, 0.305, -1.968); force (-1.436, -0.625, -0.018)
C11: at (0.515, -1.210, -2.077); force (1.622, -0.786, -3.102)
C12: at (-0.404, -1.687, -3.222); force (-2.357, 5.539, 1.805)
F13: at (-0.421, -2.889, -3.443); force (1.505, -5.515, -1.553)
F14: at (-1.744, -1.483, -2.836); force (0.495, 1.007, 0.035)
F15: at (-0.292, -0.972, -4.395); force (0.429, -0.671, 1.010)
H16: at (3.195, 0.984, 2.515); force (-0.284, 0.177, -0.295)
H17: at (2.864, -0.212, 1.365); force (0.007, -1.112, -0.983)
H18: at (2.297, 1.448, 1.108); force (-0.674, 1.357, -1.488)
H19: at (-0.631, 1.002, 4.299); force (0.992, 0.577, 1.050)
H20: at (-1.765, 1.489, 3.047); force (0.291, -0.591, 0.105)
H21: at (-2.199, 0.242, 4.201); force (-1.319, 0.130, 1.342)
H22: at (-1.463, -0.564, -0.224); force (-0.188, 1.676, -1.092)
H23: at (-2.237, 1.048, -0.111); force (-0.933, 0.737, 0.101)
H24: at (-0.501, 2.064, -1.428); force (0.431, 1.327, -0.427)
H25: at (-1.352, 0.928, -2.319); force (-4.189, -0.559, -4.569)
H26: at (1.028, 0.697, -2.870); force (0.364, 0.326, -0.879)
H27: at (1.343, 0.470, -1.216); force (0.895, 0.458, 1.101)
H28: at (0.231, -1.722, -1.187); force (-0.270, -0.221, 0.750)
H29: at (1.544, -1.636, -2.403); force (-1.448, 0.717, 0.727)

## O/C=C\Cc1ccncc1

Energy above the relaxed shape: 9.621 eV

O1: at (2.402, 1.466, -1.057); force (0.200, 0.956, 0.961)
C2: at (1.672, 1.966, 0.102); force (2.940, 6.104, -3.351)
C3: at (1.056, 1.391, 1.105); force (3.278, -6.004, -6.261)
C4: at (1.051, -0.326, 0.761); force (-5.666, 5.272, 10.983)
C5: at (-0.344, -0.737, 0.496); force (20.014, 8.802, -17.676)
C6: at (-0.460, -0.496, -1.079); force (-12.111, -6.639, 11.039)
C7: at (-1.789, -0.917, -1.542); force (6.402, 1.423, 5.992)
N8: at (-2.618, -1.604, -0.835); force (-3.015, -2.672, 3.639)
C9: at (-2.417, -1.779, 0.507); force (-0.078, 2.201, -3.291)
C10: at (-1.287, -1.080, 1.001); force (-17.006, -9.662, 16.563)
H11: at (3.029, 2.173, -1.473); force (-2.124, -1.705, 1.729)
H12: at (1.773, 3.235, -0.014); force (-0.570, -3.538, 0.795)
H13: at (0.497, 2.002, 1.618); force (-3.155, 2.256, 3.448)
H14: at (1.215, -0.381, 1.948); force (0.045, -1.431, -2.053)
H15: at (1.880, -0.562, 0.338); force (4.555, -1.644, -3.521)
H16: at (0.010, -0.165, -1.750); force (8.011, 4.991, -8.610)
H17: at (-1.857, -0.963, -2.487); force (-1.327, 0.212, -7.016)
H18: at (-3.126, -2.358, 1.105); force (0.405, 0.352, -0.335)
H19: at (-1.087, -1.309, 2.261); force (-0.802, 0.725, -3.032)

## C/N=C(/Cc1ccco1)[N+](=O)[O-]

Energy above the relaxed shape: 1.938 eV

C1: at (-0.776, 2.342, 2.271); force (-3.462, 3.097, -4.484)
N2: at (0.272, 1.792, 1.565); force (0.742, -4.322, -5.830)
C3: at (0.050, 1.119, 0.360); force (1.962, 4.172, 6.990)
C4: at (1.177, 0.457, -0.280); force (0.258, 0.813, -3.617)
C5: at (0.827, -0.922, -0.681); force (1.506, 1.251, 0.782)
C6: at (0.476, -1.510, -1.808); force (-1.329, -0.195, -4.253)
C7: at (0.249, -2.914, -1.546); force (0.104, 1.785, 0.739)
C8: at (0.501, -2.975, -0.228); force (0.338, -3.687, 2.079)
O9: at (0.956, -1.827, 0.296); force (-0.805, -0.500, 0.858)
N10: at (-1.222, 1.192, -0.280); force (0.490, -0.457, -3.610)
O11: at (-1.217, 1.654, -1.458); force (-0.017, -0.157, 1.957)
O12: at (-2.144, 0.622, 0.231); force (-1.241, -0.172, 0.883)
H13: at (-1.134, 1.684, 2.947); force (-1.149, -1.979, 2.360)
H14: at (-1.761, 2.670, 1.517); force (2.397, -0.801, 2.188)
H15: at (-0.427, 3.238, 2.684); force (0.241, 1.230, 1.021)
H16: at (2.127, 0.560, 0.225); force (-0.268, -0.099, 0.663)
H17: at (1.335, 1.009, -1.271); force (-0.173, -0.590, 1.086)
H18: at (0.294, -1.052, -2.833); force (0.401, -0.387, 1.787)
H19: at (-0.148, -3.641, -2.204); force (-0.107, -0.522, -0.298)
H20: at (0.462, -3.849, 0.508); force (0.109, 1.522, -1.301)

## C=C[C@@H](N/C=C\F)c1ccncc1

Energy above the relaxed shape: 0.798 eV

C1: at (0.982, 2.970, 0.826); force (1.753, -0.782, -0.329)
C2: at (0.120, 1.983, 0.726); force (-3.056, -1.299, 0.298)
C3: at (0.417, 0.514, 0.462); force (2.668, 0.753, -0.052)
N4: at (-0.027, -0.292, 1.582); force (-0.568, -0.144, -0.877)
C5: at (0.306, -1.628, 1.580); force (0.838, -1.406, 1.834)
C6: at (0.609, -2.365, 2.692); force (-0.647, 1.199, -1.110)
F7: at (0.563, -1.797, 3.930); force (0.064, -0.079, -0.451)
C8: at (-0.143, 0.055, -0.847); force (-3.222, -0.582, 1.326)
C9: at (-1.507, -0.440, -0.913); force (3.452, 1.819, 4.089)
C10: at (-1.941, -0.731, -2.119); force (-5.332, -2.568, -1.375)
N11: at (-1.321, -0.674, -3.262); force (1.919, 0.349, -1.221)
C12: at (-0.047, -0.234, -3.183); force (-1.843, -0.230, -2.067)
C13: at (0.512, 0.168, -2.023); force (3.325, 0.919, 0.526)
H14: at (0.658, 3.956, 1.025); force (-0.083, 0.802, 0.148)
H15: at (2.067, 2.747, 0.689); force (-0.947, 0.440, 0.147)
H16: at (-1.004, 2.129, 0.888); force (1.647, 0.151, -0.261)
H17: at (1.559, 0.473, 0.345); force (-1.136, -0.117, 0.192)
H18: at (0.156, 0.116, 2.461); force (0.150, 0.677, 0.915)
H19: at (0.361, -2.146, 0.646); force (-0.084, -0.089, -0.426)
H20: at (0.815, -3.419, 2.701); force (0.023, -0.060, -0.007)
H21: at (-2.062, -0.513, 0.051); force (0.281, -0.113, -1.204)
H22: at (-3.003, -1.174, -2.166); force (1.508, 0.821, -0.154)
H23: at (0.439, -0.123, -4.144); force (0.267, -0.111, 0.141)
H24: at (1.562, 0.555, -2.017); force (-0.977, -0.345, -0.081)

## C=C(C)[C@@H]1C=CCC[C@H]1[S@@](C)=O

Energy above the relaxed shape: 10.251 eV

C1: at (2.173, -1.274, 1.091); force (7.299, 5.748, 14.635)
C2: at (1.504, -1.074, 0.153); force (-5.703, 1.520, -11.356)
C3: at (1.521, -2.183, -0.742); force (-2.967, -5.493, -4.607)
C4: at (0.821, 0.162, -0.350); force (-7.702, -15.670, -4.217)
C5: at (1.133, 1.289, -0.031); force (5.532, 17.428, 7.593)
C6: at (0.499, 2.137, 0.836); force (1.261, -2.060, 0.463)
C7: at (-0.709, 1.697, 1.601); force (0.343, 8.393, -0.377)
C8: at (-1.212, 0.410, 1.286); force (0.916, -3.361, 9.142)
C9: at (-0.653, -0.222, 0.103); force (-0.881, 7.397, -1.314)
S10: at (-1.894, 0.924, -0.950); force (3.580, -1.345, -3.989)
C11: at (-1.912, -0.299, -2.329); force (2.410, 0.052, 0.776)
O12: at (-3.265, 0.940, -0.562); force (-2.815, -0.154, 1.754)
H13: at (2.387, -0.259, 1.920); force (-0.809, -2.715, -2.268)
H14: at (2.869, -1.947, 1.341); force (1.613, -3.125, 0.614)
H15: at (1.732, -2.009, -1.786); force (1.187, 0.975, -0.291)
H16: at (0.358, -2.561, -1.206); force (2.521, 0.596, 2.243)
H17: at (2.154, -3.164, -0.502); force (-1.656, 2.261, 0.027)
H18: at (0.754, 0.257, -1.453); force (0.236, -1.568, -0.196)
H19: at (2.152, 1.625, -0.196); force (0.043, 0.135, -0.887)
H20: at (0.897, 3.105, 1.145); force (0.104, -0.313, -0.446)
H21: at (-1.250, 2.625, 1.189); force (-1.130, -1.226, 0.069)
H22: at (-0.627, 2.239, 2.634); force (-0.087, -2.220, -1.078)
H23: at (-0.530, -0.090, 2.313); force (-1.680, 0.130, -2.400)
H24: at (-2.298, 0.216, 1.802); force (2.359, 0.163, -2.364)
H25: at (-1.119, -1.060, 0.103); force (-1.618, -6.322, -1.051)
H26: at (-1.003, -0.506, -2.881); force (0.882, 0.562, 0.358)
H27: at (-2.533, -0.006, -3.068); force (-2.436, 1.483, -2.106)
H28: at (-2.206, -1.270, -2.070); force (-0.800, -1.269, 1.276)